Distorted molecules, calculated positions (pm) and forces (nN, ±0.014). Atoms in the order of the SMILES, hydrogens last

**O=C(CC(=O)[C@@H]1CO1)c1ccco1**

Energy above the relaxed shape: 615 zJ

21
positions, forces
O -148.8 108.3 -32.1 -7.227 13.509 -2.952
C -101.9 9.1 -8.4 5.766 -8.026 11.530
C -65.4 -36.2 145.0 -0.230 -2.832 -5.703
C -44.6 75.8 225.7 -1.533 5.873 9.908
O -120.2 103.9 328.7 4.739 -1.441 -6.796
C 82.8 157.1 202.8 -1.232 -3.588 3.447
C 97.2 243.8 94.8 -6.038 1.689 -7.100
O 154.4 117.4 84.8 1.502 -0.845 0.078
C -63.5 -78.5 -100.8 6.564 -11.837 -12.822
C -69.5 -80.6 -242.5 6.115 -9.306 5.647
C 9.0 -190.6 -309.6 -1.229 1.356 16.638
C 56.1 -265.0 -190.8 -5.707 10.200 -2.333
O 20.3 -194.2 -71.9 -0.803 -0.912 -1.894
H 15.5 -111.3 141.6 -0.132 1.186 0.087
H -150.3 -84.1 181.2 -2.639 -1.645 0.905
H 149.2 166.9 289.4 -0.872 0.199 -0.252
H 150.9 330.1 97.4 3.608 3.042 0.685
H 13.2 260.8 14.4 1.903 -0.825 3.125
H -99.8 -6.7 -292.1 -4.869 9.227 -6.320
H 9.4 -222.6 -402.6 0.221 -1.728 -6.673
H 101.1 -355.2 -177.0 2.091 -3.294 0.798

Bond to hydrogen, length, relaxed length, force on H away from its neighbour:
C3–H14 110.4 109.1 -0.906
C3–H15 104.0 109.0 3.227
C6–H16 109.6 108.4 -0.710
C7–H17 101.7 108.2 4.505
C7–H18 117.5 108.1 -3.618
C10–H19 94.0 107.5 12.156
C11–H20 98.4 107.5 6.873
C12–H21 101.7 107.5 3.953

**NCCC(=O)C[C@@H](O)OC(F)(F)F**

Energy above the relaxed shape: 814 zJ

23
positions, forces
N 305.1 -113.0 -10.3 -5.878 -0.745 1.973
C 277.7 -5.8 78.3 -2.378 5.752 0.949
C 147.5 -21.2 151.6 -4.097 -2.084 -2.297
C 25.0 -64.6 49.9 10.939 12.185 -0.711
O -26.7 -161.2 70.4 -8.379 -13.563 2.319
C -2.3 24.0 -70.3 18.400 4.813 9.500
C -119.6 28.6 -114.8 -28.260 0.077 -8.523
O -188.1 -98.3 -152.4 5.714 0.143 4.845
O -226.5 87.2 10.8 9.457 -1.334 -2.941
C -352.6 106.6 -15.5 7.459 -2.774 -7.494
F -367.2 169.6 -145.9 -1.076 -2.828 2.649
F -385.6 189.7 65.8 -7.013 7.729 7.201
F -409.8 -8.0 -1.4 -4.797 -1.675 -1.547
H 388.2 -83.2 -41.0 6.709 -0.309 -3.204
H 306.7 -193.3 48.8 1.132 -1.563 -0.311
H 355.4 21.9 150.3 0.342 -0.689 0.129
H 266.8 89.4 18.2 0.300 -1.352 0.473
H 143.0 -105.4 220.1 0.640 -0.210 0.197
H 104.5 62.0 204.2 0.809 1.352 0.404
H 60.4 2.1 -153.0 1.789 -1.020 -0.944
H 35.6 131.2 -35.2 -1.458 -3.039 -1.445
H -157.5 100.9 -197.5 2.105 -1.856 2.450
H -147.4 -164.6 -79.2 -2.458 2.992 -3.671

Bond to hydrogen, length, relaxed length, force on H away from its neighbour:
N1–H14 93.5 101.1 6.919
N1–H15 99.7 101.2 1.092
C2–H16 109.5 109.4 0.153
C2–H17 113.1 109.1 -1.418
C3–H18 108.6 109.0 0.260
C3–H19 107.4 109.4 0.921
C6–H20 106.1 109.1 2.004
C6–H21 119.0 108.9 -3.628
C7–H22 116.2 108.7 -3.585
O8–H23 106.8 97.0 -5.309

**O=C(O)C[C@@H]1CC[C@@H](CO)C1=O**

Energy above the relaxed shape: 77 zJ

24
positions, forces
O 202.0 59.8 112.0 2.706 -3.155 -2.838
C 258.6 -29.0 44.2 -4.008 2.262 3.287
O 384.5 -64.8 60.9 0.611 -0.425 -0.636
C 185.8 -117.9 -54.2 2.254 5.010 -4.030
C 48.7 -61.8 -87.7 -1.191 -2.801 2.301
C 29.1 75.0 -144.4 -1.555 -0.134 -1.288
C -115.5 113.7 -99.0 1.061 0.402 -0.801
C -123.0 58.9 44.8 -2.118 1.474 -1.314
C -268.6 33.4 93.4 0.874 3.426 -0.680
O -270.3 -7.0 226.0 0.653 -1.711 0.870
C -39.3 -64.4 40.7 -0.293 -0.027 -0.282
O -50.0 -154.9 120.9 0.746 -0.201 -0.479
H 421.4 -11.6 131.2 0.278 0.610 0.653
H 184.2 -215.2 -18.8 -0.257 -2.996 1.197
H 251.4 -115.0 -147.5 -1.220 -0.530 1.617
H -4.0 -134.1 -151.2 0.248 -0.095 -0.142
H 42.4 75.9 -253.4 -0.180 0.138 0.444
H 99.2 140.6 -100.9 1.231 1.556 0.744
H -188.4 65.6 -166.0 0.165 -0.039 0.463
H -131.5 222.8 -107.9 0.057 -0.916 0.388
H -73.4 131.7 108.5 0.042 -0.073 0.555
H -315.7 -35.3 24.4 -0.372 -0.846 -0.231
H -327.5 130.9 86.7 1.248 -1.907 0.127
H -205.4 -80.7 231.7 -0.977 0.976 0.077

Bond to hydrogen, length, relaxed length, force on H away from its neighbour:
O3–H13 95.6 96.5 0.927
C4–H14 103.6 109.1 3.228
C4–H15 114.1 109.1 -2.037
C5–H16 109.7 109.5 0.026
C6–H17 109.8 108.8 -0.461
C6–H18 105.4 109.0 2.094
C7–H19 110.1 109.4 -0.374
C7–H20 110.6 108.7 -0.943
C8–H21 108.7 109.5 0.295
C9–H22 108.2 109.7 0.847
C9–H23 114.1 108.8 -2.281
O10–H24 98.4 96.3 -1.371

**CC#CCC(=S)C1CCC1**

Energy above the relaxed shape: 247 zJ

22
positions, forces
C -1.7 172.9 -344.3 1.082 7.755 2.016
C -41.0 70.6 -260.9 -1.127 -3.726 2.729
C -73.8 -18.7 -186.9 -0.721 -3.235 1.867
C -113.7 -139.9 -94.8 8.981 5.357 -1.470
C -122.9 -91.1 43.8 -5.154 -1.197 4.295
S -257.9 -141.7 136.3 2.792 0.916 -2.025
C -21.2 -4.3 106.5 0.582 0.445 -4.469
C -12.8 16.4 256.7 0.524 3.800 -1.059
C 136.9 6.9 238.8 4.708 -1.285 1.361
C 125.1 -77.7 106.5 -5.893 2.415 5.785
H -6.1 155.5 -443.4 -0.478 -1.791 -5.308
H 101.3 208.9 -327.3 -0.603 -0.402 0.390
H -67.9 264.7 -331.0 1.190 -1.580 0.068
H -29.2 -214.2 -104.0 -1.338 1.011 0.196
H -197.6 -177.3 -131.9 -5.795 -2.855 -1.842
H -20.0 96.2 43.4 0.508 -3.097 2.174
H -49.9 -64.2 311.9 -1.229 -1.852 1.101
H -53.4 114.0 294.6 0.538 -1.686 -0.425
H 188.9 102.4 225.8 -0.791 0.023 -0.851
H 201.8 -39.9 316.7 -1.374 0.054 -0.314
H 185.9 -61.0 28.5 3.535 1.042 -4.276
H 110.5 -183.1 127.8 0.064 -0.113 0.059

Bond to hydrogen, length, relaxed length, force on H away from its neighbour:
C1–H11 100.7 108.8 5.553
C1–H12 110.4 108.8 -0.633
C1–H13 114.0 108.8 -1.956
C4–H14 112.9 109.5 -1.683
C4–H15 99.1 108.7 6.675
C7–H16 118.7 109.2 -3.774
C8–H17 104.5 108.9 2.446
C8–H18 112.3 108.7 -1.803
C9–H19 109.5 108.9 -0.255
C9–H20 111.7 108.7 -1.040
C10–H21 100.3 108.7 5.642
C10–H22 108.5 109.0 0.113